Tautomers (calculated, gas phase, 298.15 K, ±0.4 kcal/mol)

tautomer A: tautomer B | ΔH (A to B) (kcal/mol) | ΔG (A to B) (kcal/mol) | B at equilibrium (%)
- OC1=CC(F)CCN1S: O=C1CC(F)CCN1S | -16.1 | -16.7 | >99
- CC(CC(C)C)=C(N)O: CC(C)CC(C)C(N)=O | -23.2 | -23.4 | >99
- CC(C)CC(C)C(=N)O: CC(C)CC(C)C(N)=O | -11.4 | -12.0 | >99